Geometry and vibrations of c1ccc(-c2cc(C3CC3)[nH]n2)cc1, C12H12N2 (computed, isolated molecules, Å, at the energy minimum)

Harmonic vibrations (cm^-1): 8, 26, 76, 102, 146, 200, 267, 322, 398, 407, 409, 483, 500, 541, 620, 627, 695, 701, 708, 711, 779, 799, 814, 836, 858, 908, 934, 939, 969, 990, 1005, 1017, 1032, 1047, 1058, 1069, 1086, 1100, 1114, 1131, 1171, 1180, 1200, 1206, 1217, 1238, 1275, 1318, 1350, 1392, 1441, 1456, 1473, 1484, 1499, 1516, 1556, 1621, 1636, 1658, 3150, 3156, 3160, 3178, 3186, 3195, 3205, 3212, 3239, 3252, 3266, 3678
Zero-point energy: 134.7 kcal/mol
Entropy at 298.15 K (vibrations below 60 cm^-1 counted as 60): 447.1 J/(mol K)
Rotational constants (GHz): 2.245, 0.325, 0.290

26
c1ccc(-c2cc(C3CC3)[nH]n2)cc1
C 0.272 -1.718 -2.470
C -0.282 -0.405 -0.431
C 1.184 -2.397 -3.266
H 0.241 2.442 2.657
N -1.557 -0.293 -0.803
H -1.644 3.447 1.368
C 2.520 -2.489 -2.884
H -2.438 0.960 3.018
C 2.025 -1.211 -0.903
H -3.115 0.619 0.125
H 0.848 0.289 1.384
C -1.879 2.977 2.310
H -0.787 2.408 4.161
H 3.228 -3.022 -3.503
H 2.361 -0.750 0.016
C -0.747 2.369 3.084
C 0.684 -1.117 -1.277
C 2.937 -1.892 -1.700
N -2.140 0.394 0.193
H -0.766 -1.646 -2.759
C -1.729 1.476 2.384
C -1.289 0.729 1.193
H -2.690 3.426 2.863
C -0.064 0.222 0.820
H 0.852 -2.859 -4.185
H 3.972 -1.958 -1.395